Enthalpies of isomers, computed (gas phase, 298.15 K):

C3H9BN2O2 (±0.8 kJ/mol)

{"isomer": "NC[C@H]1C[N@]1B(O)O", "enthalpy_above_the_lowest_of_these_kj_per_mol": 13}
{"isomer": "NC[C@H]1C[N@@]1B(O)O", "enthalpy_above_the_lowest_of_these_kj_per_mol": 0}

C10H14N4OS2 (±1.1 kJ/mol)

{"isomer": "CN[C@H]1SC[C@@H]2CC[C@]21C(=O)Nc1cnsn1", "enthalpy_above_the_lowest_of_these_kj_per_mol": 88}
{"isomer": "CN[C@H]1SC[C@H]2CC[C@@]21C(=O)Nc1cnsn1", "enthalpy_above_the_lowest_of_these_kj_per_mol": 85}
{"isomer": "CN[C@H]1SC[C@@H]2CC[C@@]21C(=O)Nc1cnsn1", "enthalpy_above_the_lowest_of_these_kj_per_mol": 7}
{"isomer": "CN[C@H]1SC[C@H]2CC[C@]21C(=O)Nc1cnsn1", "enthalpy_above_the_lowest_of_these_kj_per_mol": 0}

C12H15NO (±3 kJ/mol)

{"isomer": "COc1ccc(C2=C[C@H]2N(C)C)cc1", "enthalpy_above_the_lowest_of_these_kj_per_mol": 291}
{"isomer": "COc1ccc([C@H]2C=C2N(C)C)cc1", "enthalpy_above_the_lowest_of_these_kj_per_mol": 287}
{"isomer": "COCC1=C[C@H](c2ccc(N)cc2)C1", "enthalpy_above_the_lowest_of_these_kj_per_mol": 169}
{"isomer": "Nc1ccc(/C=C(\\CO)C2CC2)cc1", "enthalpy_above_the_lowest_of_these_kj_per_mol": 120}
{"isomer": "Nc1ccc([C@H]2C=C(CCO)C2)cc1", "enthalpy_above_the_lowest_of_these_kj_per_mol": 120}
{"isomer": "Nc1ccc(C2=C[C@H](CCO)C2)cc1", "enthalpy_above_the_lowest_of_these_kj_per_mol": 110}
{"isomer": "COCC1=CCC[C@H]1c1ccncc1", "enthalpy_above_the_lowest_of_these_kj_per_mol": 93}
{"isomer": "CO[C@H]1CCC=C[C@@H]1c1ccncc1", "enthalpy_above_the_lowest_of_these_kj_per_mol": 76}
{"isomer": "COc1ccc([C@H]2CCC=C2N)cc1", "enthalpy_above_the_lowest_of_these_kj_per_mol": 49}
{"isomer": "N[C@H]1C=CCC[C@@H]1Oc1ccccc1", "enthalpy_above_the_lowest_of_these_kj_per_mol": 48}
{"isomer": "Nc1ccc(C2=CCC[C@H]2CO)cc1", "enthalpy_above_the_lowest_of_these_kj_per_mol": 12}
{"isomer": "Nc1ccc([C@H]2C=CCC[C@@H]2O)cc1", "enthalpy_above_the_lowest_of_these_kj_per_mol": 0}

C11H14ClP (±1 kJ/mol)

{"isomer": "CP(C)/C=C\\Cc1ccc(Cl)cc1", "enthalpy_above_the_lowest_of_these_kj_per_mol": 4}
{"isomer": "CP(C)/C=C/Cc1ccc(Cl)cc1", "enthalpy_above_the_lowest_of_these_kj_per_mol": 0}

C8H13NO3 (±2 kJ/mol)

{"isomer": "CC(C)(C)[C@H](O)C(=O)OCC#N", "enthalpy_above_the_lowest_of_these_kj_per_mol": 107}
{"isomer": "CC(C)(C)COC(=O)[C@H](O)C#N", "enthalpy_above_the_lowest_of_these_kj_per_mol": 105}
{"isomer": "CC(=O)CC(=O)CCC(=O)CN", "enthalpy_above_the_lowest_of_these_kj_per_mol": 103}
{"isomer": "CC(=O)CN(C(=O)O)C1CCC1", "enthalpy_above_the_lowest_of_these_kj_per_mol": 99}
{"isomer": "CC(=O)C(=O)CCC(=O)N(C)C", "enthalpy_above_the_lowest_of_these_kj_per_mol": 92}
{"isomer": "CC(=O)CC(=O)CC(=O)N(C)C", "enthalpy_above_the_lowest_of_these_kj_per_mol": 81}
{"isomer": "CC(=O)NC(=O)CC(=O)C(C)C", "enthalpy_above_the_lowest_of_these_kj_per_mol": 4}
{"isomer": "CCC(=O)CCC(=O)NC(C)=O", "enthalpy_above_the_lowest_of_these_kj_per_mol": 0}

C11H14N2O4S (±1.2 kJ/mol)

{"isomer": "O=C(Oc1ncns1)[C@]12CCOC[C@H]1CCCO2", "enthalpy_above_the_lowest_of_these_kj_per_mol": 5}
{"isomer": "O=C(Oc1ncns1)[C@]12CCOC[C@@H]1CCCO2", "enthalpy_above_the_lowest_of_these_kj_per_mol": 0}

C16H20O4S (±4 kJ/mol)

{"isomer": "COC(=O)[C@]12CCCO[C@H]1C[C@@H](COc1ccccc1)S2", "enthalpy_above_the_lowest_of_these_kj_per_mol": 97}
{"isomer": "COC(=O)[C@H]1CCC[C@H](Sc2ccccc2C(=O)O)CC1", "enthalpy_above_the_lowest_of_these_kj_per_mol": 0}

C8H12O3 (±0.9 kJ/mol)

{"isomer": "C=C(C)[C@H](O)/C=C\\C(=O)CO", "enthalpy_above_the_lowest_of_these_kj_per_mol": 7}
{"isomer": "C=C(C)[C@H](O)/C=C/C(=O)CO", "enthalpy_above_the_lowest_of_these_kj_per_mol": 0}